# Conformers (calculated, gas phase, atoms numbered as in the SMILES, hydrogens last, ±0.4 kJ/mol)

## CCOc1cccc(C(=O)OC)c1C(=O)O

conformer: shape | ΔE (kJ/mol)
- 1: C1-C2-O3-C4 -178°; C2-O3-C4-C5 -3°; C7-C8-C9-O10 -173°; C8-C9-O11-C12 180°; C8-C13-C14-O15 89° | 0.0
- 2: C1-C2-O3-C4 -178°; C2-O3-C4-C5 -3°; C7-C8-C9-O10 16°; C8-C9-O11-C12 -177°; C8-C13-C14-O15 79° | 1.2
- 3: C1-C2-O3-C4 178°; C2-O3-C4-C5 1°; C7-C8-C9-O10 63°; C8-C9-O11-C12 -175°; C8-C13-C14-O15 15° | 4.4
- 4: C1-C2-O3-C4 178°; C2-O3-C4-C5 84°; C7-C8-C9-O10 17°; C8-C9-O11-C12 -180°; C8-C13-C14-O15 -109° | 6.2

## CSCC(=O)Nc1cc(S)ns1

- 1: C1-S2-C3-C4 -67°; S2-C3-C4-O5 153°; C3-C4-N6-C7 -180°; C4-N6-C7-C8 -179°; C8-C9-S10-H20 -180° | 0.0
- 2: C1-S2-C3-C4 -68°; S2-C3-C4-O5 153°; C3-C4-N6-C7 -179°; C4-N6-C7-C8 -179°; C8-C9-S10-H20 -2° | 4.8
- 3: C1-S2-C3-C4 -67°; S2-C3-C4-O5 153°; C3-C4-N6-C7 -180°; C4-N6-C7-C8 2°; C8-C9-S10-H20 -180° | 9.8
- 4: C1-S2-C3-C4 -158°; S2-C3-C4-O5 -149°; C3-C4-N6-C7 178°; C4-N6-C7-C8 180°; C8-C9-S10-H20 180° | 10.8
- 5: C1-S2-C3-C4 67°; S2-C3-C4-O5 -153°; C3-C4-N6-C7 179°; C4-N6-C7-C8 -3°; C8-C9-S10-H20 1° | 12.9

## CC#C[C@@H](Cc1ccc(C#N)cc1)OC(C)=O

- 1: C3-C4-C5-C6 -68°; C4-C5-C6-C7 -79°; C3-C4-O14-C15 155°; C4-O14-C15-C16 -178° | 0.0
- 2: C3-C4-C5-C6 -68°; C4-C5-C6-C7 98°; C3-C4-O14-C15 155°; C4-O14-C15-C16 179° | 0.0
- 3: C3-C4-C5-C6 65°; C4-C5-C6-C7 92°; C3-C4-O14-C15 157°; C4-O14-C15-C16 -179° | 1.8
- 4: C3-C4-C5-C6 179°; C4-C5-C6-C7 -97°; C3-C4-O14-C15 132°; C4-O14-C15-C16 177° | 2.0
- 5: C3-C4-C5-C6 58°; C4-C5-C6-C7 85°; C3-C4-O14-C15 79°; C4-O14-C15-C16 -176° | 3.1